Acidities of COC(=O)C1CCCCC1CO, calculated (isolated molecules, 298.15 K, machine-learned potential, ±0.5 kcal/mol):

ion formed: atom; deprotonation enthalpy (kcal/mol)
- COC(=O)[C-]1CCCCC1CO: C; 364.0
- COC(=O)C1CCCCC1C[O-]: O; 372.0